Computed bond strengths of CP(C)COC(=N)CP(C)C (isolated molecules, 298.15 K, ±0.02 eV)

| bond | radicals formed | bond dissociation enthalpy (eV) |
| --- | --- | --- |
| C-P | methyl radical, [CH3] + C[P]COC(=N)CP(C)C | 3.218 |
| C-P | C[P]C + [CH2]OC(=N)CP(C)C | 2.981 |
| C-O | [CH2]P(C)C + CP(C)CC(=N)[O] | 3.064 |
| C-O | CP(C)C[O] + CP(C)C[C]=N | 3.824 |
| C-C | CP(C)CO[C]=N + [CH2]P(C)C | 3.816 |
| C-P | [CH2]C(=N)OCP(C)C + C[P]C | 2.876 |
| C-P | C[P]CC(=N)OCP(C)C + methyl radical, [CH3] | 3.222 |
| C-H | [CH2]P(C)COC(=N)CP(C)C + hydrogen atom, [H] | 4.181 |
| C-H | CP(C)[CH]OC(=N)CP(C)C + hydrogen atom, [H] | 4.007 |
| N-H | CP(C)COC(=[N])CP(C)C + hydrogen atom, [H] | 4.150 |
| C-H | CP(C)[CH]C(=N)OCP(C)C + hydrogen atom, [H] | 3.906 |
| C-H | [CH2]P(C)CC(=N)OCP(C)C + hydrogen atom, [H] | 4.135 |